**Computed conformers (gas phase, atoms numbered as in the SMILES, hydrogens last, ±0.4 kJ/mol)**

CC(=O)NS(=O)(=O)c1c([N+](=O)[O-])c(C(=O)O)nn1C#N:

{"conformer": "1", "shape": "C1-C2-N4-S5 -174°; C2-N4-S5-O6 -63°; N4-S5-C8-C9 72°; C8-C9-N10-O11 129°; C9-C13-C14-O15 -19°", "delta_e_kj_per_mol": 0.00}
{"conformer": "2", "shape": "C1-C2-N4-S5 -173°; C2-N4-S5-O6 -63°; N4-S5-C8-C9 72°; C8-C9-N10-O11 -55°; C9-C13-C14-O15 -7°; hydrogen bond O16-H···N17 2.18 Å", "delta_e_kj_per_mol": 4.88}
{"conformer": "3", "shape": "C1-C2-N4-S5 -13°; C2-N4-S5-O6 29°; N4-S5-C8-C9 -75°; C8-C9-N10-O11 -134°; C9-C13-C14-O15 23°", "delta_e_kj_per_mol": 6.72}
{"conformer": "4", "shape": "C1-C2-N4-S5 1°; C2-N4-S5-O6 -169°; N4-S5-C8-C9 -119°; C8-C9-N10-O11 -95°; C9-C13-C14-O15 3°", "delta_e_kj_per_mol": 6.73}
{"conformer": "5", "shape": "C1-C2-N4-S5 1°; C2-N4-S5-O6 -32°; N4-S5-C8-C9 -120°; C8-C9-N10-O11 -96°; C9-C13-C14-O15 -175°", "delta_e_kj_per_mol": 9.88}

C=C[C@H](OC/C=C/OC(C)=O)c1cccs1:

{"conformer": "1", "shape": "C1-C2-C3-O4 -114°; C2-C3-O4-C5 163°; C3-O4-C5-C6 -79°; O4-C5-C6-C7 -6°; C6-C7-O8-C9 -153°", "delta_e_kj_per_mol": 0.00}
{"conformer": "2", "shape": "C1-C2-C3-O4 -3°; C2-C3-O4-C5 151°; C3-O4-C5-C6 68°; O4-C5-C6-C7 -112°; C6-C7-O8-C9 -153°", "delta_e_kj_per_mol": 0.97}
{"conformer": "3", "shape": "C1-C2-C3-O4 -122°; C2-C3-O4-C5 67°; C3-O4-C5-C6 178°; O4-C5-C6-C7 -117°; C6-C7-O8-C9 180°", "delta_e_kj_per_mol": 3.52}
{"conformer": "4", "shape": "C1-C2-C3-O4 -127°; C2-C3-O4-C5 148°; C3-O4-C5-C6 63°; O4-C5-C6-C7 -116°; C6-C7-O8-C9 -172°", "delta_e_kj_per_mol": 4.19}
{"conformer": "5", "shape": "C1-C2-C3-O4 -6°; C2-C3-O4-C5 -78°; C3-O4-C5-C6 162°; O4-C5-C6-C7 -3°; C6-C7-O8-C9 -177°", "delta_e_kj_per_mol": 5.86}

O=C(/C=C\C1CCC1)OC[SiH3]:

{"conformer": "1", "shape": "O1-C2-C3-C4 4°; C3-C4-C5-C6 133°; O1-C2-O9-C10 0°; C2-O9-C10-Si11 -178°", "delta_e_kj_per_mol": 0.00}
{"conformer": "2", "shape": "O1-C2-C3-C4 -6°; C3-C4-C5-C6 -163°; O1-C2-O9-C10 0°; C2-O9-C10-Si11 87°", "delta_e_kj_per_mol": 2.00}
{"conformer": "3", "shape": "O1-C2-C3-C4 5°; C3-C4-C5-C6 166°; O1-C2-O9-C10 0°; C2-O9-C10-Si11 85°", "delta_e_kj_per_mol": 2.19}

C1CCN[C@H]2C[C@H]2CC1:

{"conformer": "1", "shape": "differs in other angles", "delta_e_kj_per_mol": 0.00}
{"conformer": "2", "shape": "differs in other angles", "delta_e_kj_per_mol": 14.02}
{"conformer": "3", "shape": "differs in other angles", "delta_e_kj_per_mol": 27.48}

O=CCNS(=O)(=O)CCO:

{"conformer": "1", "shape": "O1-C2-C3-N4 3°; C2-C3-N4-S5 -144°; C3-N4-S5-O6 149°; N4-S5-C8-C9 -70°; S5-C8-C9-O10 -73°; hydrogen bond O10-H···O6 2.07 Å", "delta_e_kj_per_mol": 0.00}
{"conformer": "2", "shape": "O1-C2-C3-N4 -6°; C2-C3-N4-S5 143°; C3-N4-S5-O6 -26°; N4-S5-C8-C9 58°; S5-C8-C9-O10 -77°", "delta_e_kj_per_mol": 2.58}
{"conformer": "3", "shape": "O1-C2-C3-N4 3°; C2-C3-N4-S5 -144°; C3-N4-S5-O6 144°; N4-S5-C8-C9 -171°; S5-C8-C9-O10 75°; hydrogen bond O10-H···O6 2.12 Å", "delta_e_kj_per_mol": 2.89}
{"conformer": "4", "shape": "O1-C2-C3-N4 -5°; C2-C3-N4-S5 154°; C3-N4-S5-O6 -177°; N4-S5-C8-C9 -55°; S5-C8-C9-O10 77°", "delta_e_kj_per_mol": 6.26}

O=C(Cc1ccc(Cl)cc1)/N=C/CO:

{"conformer": "1", "shape": "O1-C2-C3-C4 114°; C2-C3-C4-C5 97°; O1-C2-N11-C12 -57°; N11-C12-C13-O14 -1°; C12-C13-O14-H24 -1°; hydrogen bond O14-H···N11 2.07 Å", "delta_e_kj_per_mol": 0.00}
{"conformer": "2", "shape": "O1-C2-C3-C4 -114°; C2-C3-C4-C5 76°; O1-C2-N11-C12 63°; N11-C12-C13-O14 0°; C12-C13-O14-H24 1°; hydrogen bond O14-H···N11 2.08 Å", "delta_e_kj_per_mol": 0.04}
{"conformer": "3", "shape": "O1-C2-C3-C4 97°; C2-C3-C4-C5 -69°; O1-C2-N11-C12 40°; N11-C12-C13-O14 0°; C12-C13-O14-H24 1°; hydrogen bond O14-H···N11 2.07 Å", "delta_e_kj_per_mol": 3.00}
{"conformer": "4", "shape": "O1-C2-C3-C4 16°; C2-C3-C4-C5 -66°; O1-C2-N11-C12 -45°; N11-C12-C13-O14 -1°; C12-C13-O14-H24 1°; hydrogen bond O14-H···N11 2.07 Å", "delta_e_kj_per_mol": 3.85}